# Conformers, calculated (isolated molecules, atoms numbered as in the SMILES, hydrogens last, ±0.4 kJ/mol)

## Nc1cc(C(F)F)c(O)cc1Oc1nccnn1

| conformer | shape | energy above the lowest (kJ/mol) |
| --- | --- | --- |
| 1 | H19-N1-C2-C3 22°; C3-C4-C5-F6 -130°; C4-C8-O9-H23 -28°; C10-C11-O12-C13 101°; C11-O12-C13-N14 -11° | 0.0 |
| 2 | H19-N1-C2-C3 -21°; C3-C4-C5-F6 -23°; C4-C8-O9-H23 -180°; C10-C11-O12-C13 -104°; C11-O12-C13-N14 16° | 2.2 |
| 3 | H19-N1-C2-C3 -149°; C3-C4-C5-F6 -24°; C4-C8-O9-H23 -177°; C10-C11-O12-C13 -95°; C11-O12-C13-N14 -172° | 2.4 |
| 4 | H19-N1-C2-C3 -35°; C3-C4-C5-F6 -131°; C4-C8-O9-H23 -27°; C10-C11-O12-C13 86°; C11-O12-C13-N14 -174° | 3.4 |
| 5 | H19-N1-C2-C3 -165°; C3-C4-C5-F6 -95°; C4-C8-O9-H23 177°; C10-C11-O12-C13 84°; C11-O12-C13-N14 -177° | 6.1 |

## Nc1cc(C(F)F)ccc1S

| conformer | shape | energy above the lowest (kJ/mol) |
| --- | --- | --- |
| 1 | H12-N1-C2-C3 153°; C3-C4-C5-F6 -31°; C9-C10-S11-H18 128° | 0.0 |
| 2 | H12-N1-C2-C3 26°; C3-C4-C5-F6 -19°; C9-C10-S11-H18 -65° | 4.4 |

## Nc1cc([C@@H](O)c2c(O)ccc(F)c2OC(F)(F)F)ccn1

| conformer | shape | energy above the lowest (kJ/mol) |
| --- | --- | --- |
| 1 | H23-N1-C2-C3 165°; C3-C4-C5-O6 115°; C4-C5-O6-H27 -44°; C4-C5-C7-C8 -92°; C7-C8-O9-H28 -15°; hydrogen bond O9-H···O6 1.77 Å | 0.0 |
| 2 | H23-N1-C2-C3 -164°; C3-C4-C5-O6 -75°; C4-C5-O6-H27 -43°; C4-C5-C7-C8 -91°; C7-C8-O9-H28 -17°; hydrogen bond O9-H···O6 1.77 Å | 0.7 |
| 3 | H23-N1-C2-C3 164°; C3-C4-C5-O6 18°; C4-C5-O6-H27 -173°; C4-C5-C7-C8 -72°; C7-C8-O9-H28 -17°; hydrogen bond O9-H···O6 1.93 Å | 3.4 |
| 4 | H23-N1-C2-C3 -164°; C3-C4-C5-O6 -168°; C4-C5-O6-H27 67°; C4-C5-C7-C8 -73°; C7-C8-O9-H28 176° | 15.0 |
| 5 | H23-N1-C2-C3 -29°; C3-C4-C5-O6 -155°; C4-C5-O6-H27 61°; C4-C5-C7-C8 113°; C7-C8-O9-H28 178° | 15.3 |

## Nc1cc(/C=N\O)cc(N(N)C(=O)Nc2nnon2)n1

| conformer | shape | energy above the lowest (kJ/mol) |
| --- | --- | --- |
| 1 | H21-N1-C2-C3 -23°; C3-C4-C5-N6 2°; C5-N6-O7-H25 -180°; C8-C9-N10-N11 0°; C9-N10-N11-H27 125°; hydrogen bond N14-H···N20 1.76 Å | 0.0 |
| 2 | H21-N1-C2-C3 -24°; C3-C4-C5-N6 -178°; C5-N6-O7-H25 -180°; C8-C9-N10-N11 0°; C9-N10-N11-H27 -122°; hydrogen bond N14-H···N20 1.76 Å | 3.5 |
| 3 | H21-N1-C2-C3 -25°; C3-C4-C5-N6 1°; C5-N6-O7-H25 180°; C8-C9-N10-N11 -177°; C9-N10-N11-H27 54° | 4.2 |
| 4 | H21-N1-C2-C3 23°; C3-C4-C5-N6 -6°; C5-N6-O7-H25 -179°; C8-C9-N10-N11 -4°; C9-N10-N11-H27 -122°; hydrogen bond N14-H···N20 1.77 Å | 5.8 |
| 5 | H21-N1-C2-C3 -162°; C3-C4-C5-N6 4°; C5-N6-O7-H25 180°; C8-C9-N10-N11 -170°; C9-N10-N11-H27 -45° | 8.6 |

## Nc1cc(/C=N/c2ccccc2)ccn1

| conformer | shape | energy above the lowest (kJ/mol) |
| --- | --- | --- |
| 1 | H16-N1-C2-C3 -29°; C3-C4-C5-N6 178°; C5-N6-C7-C8 138° | 0.0 |
| 2 | H16-N1-C2-C3 -26°; C3-C4-C5-N6 0°; C5-N6-C7-C8 -90° | 5.5 |

## Nc1cc(/C=N\c2ccccc2)ccn1

| conformer | shape | energy above the lowest (kJ/mol) |
| --- | --- | --- |
| 1 | H16-N1-C2-C3 28°; C3-C4-C5-N6 -27°; C5-N6-C7-C8 -68° | 0.0 |
| 2 | H16-N1-C2-C3 -28°; C3-C4-C5-N6 22°; C5-N6-C7-C8 74° | 0.1 |
| 3 | H16-N1-C2-C3 -28°; C3-C4-C5-N6 -156°; C5-N6-C7-C8 -116° | 2.1 |
| 4 | H16-N1-C2-C3 28°; C3-C4-C5-N6 167°; C5-N6-C7-C8 108° | 2.5 |